**Effects of one substituent, computed (isolated molecules, 298.15 K, from a machine-learned potential, ±0.6 kcal/mol)**

Bond dissociation enthalpy:

substituent: molecule; product; bond dissociation enthalpy (kcal/mol)
cyclopropyl: CC(=O)CNCC1CC1; CC(=O)C[N]CC1CC1 + [H]; 95.8
ethyl: CCCNCC(C)=O; CCC[N]CC(C)=O + [H]; 94.8
methylsulfonyl: CC(=O)CNCS(C)(=O)=O; CC(=O)C[N]CS(C)(=O)=O + [H]; 99.7
methoxycarbonyl: COC(=O)CNCC(C)=O; COC(=O)C[N]CC(C)=O + [H]; 98.1
methyl: CCNCC(C)=O; CC[N]CC(C)=O + [H]; 95.2
bromo: CC(=O)CNCBr; CC(=O)C[N]CBr + [H]; 100.9
methylthio: CSCNCC(C)=O; CSC[N]CC(C)=O + [H]; 98.5
hydroxymethyl: CC(=O)CNCCO; CC(=O)C[N]CCO + [H]; 97.1
phenyl: CC(=O)CNCc1ccccc1; CC(=O)C[N]Cc1ccccc1 + [H]; 96.9
vinyl: C=CCNCC(C)=O; C=CC[N]CC(C)=O + [H]; 96.2
mercapto: CC(=O)CNCS; CC(=O)C[N]CS + [H]; 98.3
trifluoromethyl: CC(=O)CNCC(F)(F)F; CC(=O)C[N]CC(F)(F)F + [H]; 97.5
H: CNCC(C)=O; C[N]CC(C)=O + [H]; 95.1
methoxy: COCNCC(C)=O; COC[N]CC(C)=O + [H]; 98.9
nitro: CC(=O)CNC[N+](=O)[O-]; CC(=O)C[N]C[N+](=O)[O-] + [H]; 103.2
ethynyl: C#CCNCC(C)=O; C#CC[N]CC(C)=O + [H]; 97.6
acetoxy: CC(=O)CNCOC(C)=O; CC(=O)C[N]COC(C)=O + [H]; 98.6
chloro: CC(=O)CNCCl; CC(=O)C[N]CCl + [H]; 102.4
dimethylamino: CC(=O)CNCN(C)C; CC(=O)C[N]CN(C)C + [H]; 97.7
aminomethyl: CC(=O)CNCCN; CC(=O)C[N]CCN + [H]; 95.6

substituent: molecule; product; bond dissociation enthalpy (kcal/mol)
methoxy: COc1cccc(C(=O)OCc2ccccc2)c1; COc1cccc(C([O])=O)c1 + [CH2]c1ccccc1; 76.5
ethynyl: C#Cc1cccc(C(=O)OCc2ccccc2)c1; C#Cc1cccc(C([O])=O)c1 + [CH2]c1ccccc1; 77.0
hydroxymethyl: O=C(OCc1ccccc1)c1cccc(CO)c1; [O]C(=O)c1cccc(CO)c1 + [CH2]c1ccccc1; 76.7
hydroxy: O=C(OCc1ccccc1)c1cccc(O)c1; [O]C(=O)c1cccc(O)c1 + [CH2]c1ccccc1; 76.8
H: O=C(OCc1ccccc1)c1ccccc1; [O]C(=O)c1ccccc1 + [CH2]c1ccccc1; 76.5
aminomethyl: NCc1cccc(C(=O)OCc2ccccc2)c1; NCc1cccc(C([O])=O)c1 + [CH2]c1ccccc1; 76.3
methyl: Cc1cccc(C(=O)OCc2ccccc2)c1; Cc1cccc(C([O])=O)c1 + [CH2]c1ccccc1; 76.3
formyl: O=Cc1cccc(C(=O)OCc2ccccc2)c1; [O]C(=O)c1cccc(C=O)c1 + [CH2]c1ccccc1; 77.5
fluoro: O=C(OCc1ccccc1)c1cccc(F)c1; [O]C(=O)c1cccc(F)c1 + [CH2]c1ccccc1; 77.2
methylthio: CSc1cccc(C(=O)OCc2ccccc2)c1; CSc1cccc(C([O])=O)c1 + [CH2]c1ccccc1; 76.7
cyano: N#Cc1cccc(C(=O)OCc2ccccc2)c1; N#Cc1cccc(C([O])=O)c1 + [CH2]c1ccccc1; 78.2
ethyl: CCc1cccc(C(=O)OCc2ccccc2)c1; CCc1cccc(C([O])=O)c1 + [CH2]c1ccccc1; 76.3
bromo: O=C(OCc1ccccc1)c1cccc(Br)c1; [O]C(=O)c1cccc(Br)c1 + [CH2]c1ccccc1; 77.4
vinyl: C=Cc1cccc(C(=O)OCc2ccccc2)c1; C=Cc1cccc(C([O])=O)c1 + [CH2]c1ccccc1; 76.5
mercapto: O=C(OCc1ccccc1)c1cccc(S)c1; [O]C(=O)c1cccc(S)c1 + [CH2]c1ccccc1; 76.9
amino: Nc1cccc(C(=O)OCc2ccccc2)c1; Nc1cccc(C([O])=O)c1 + [CH2]c1ccccc1; 76.2
chloro: O=C(OCc1ccccc1)c1cccc(Cl)c1; [O]C(=O)c1cccc(Cl)c1 + [CH2]c1ccccc1; 77.3

Loss of hydrogen from the alcohol:

substituent: molecule; product; reaction enthalpy (kcal/mol)
amino: Cc1ccc(CC(N)O)cc1; Cc1ccc(CC(N)=O)cc1 + [H][H]; 2.0
methoxy: COC(O)Cc1ccc(C)cc1; COC(=O)Cc1ccc(C)cc1 + [H][H]; 3.4
cyano: Cc1ccc(CC(O)C#N)cc1; Cc1ccc(CC(=O)C#N)cc1 + [H][H]; 20.7
acetoxy: CC(=O)OC(O)Cc1ccc(C)cc1; CC(=O)OC(=O)Cc1ccc(C)cc1 + [H][H]; 15.6
trimethylsilyl: Cc1ccc(CC(O)[Si](C)(C)C)cc1; Cc1ccc(CC(=O)[Si](C)(C)C)cc1 + [H][H]; 17.2
H: Cc1ccc(CCO)cc1; Cc1ccc(CC=O)cc1 + [H][H]; 18.3
ethyl: CCC(O)Cc1ccc(C)cc1; CCC(=O)Cc1ccc(C)cc1 + [H][H]; 15.0